Electron affinities of radicals (calculated, isolated molecules, 298.15 K, ±2 kJ/mol):

| radical | anion | electron affinity (kJ/mol) |
| --- | --- | --- |
| C#CC1CO[C](C=O)C1 | C#CC1CO[C-](C=O)C1 | 126.3 |
| CC(=O)OCOC=C[NH] | CC(=O)OCOC=C[NH-] | 129.8 |
| N#C[CH]F | N#C[CH-]F | 152.1 |
| [CH2]C(=O)OCOC=CN | [CH2-]C(=O)OCOC=CN | 191.1 |
| [CH2]C(=O)NC=CC(C=O)c1ccccc1 | [CH2-]C(=O)NC=CC(C=O)c1ccccc1 | 192.2 |
| CN(C)C1CCC[C]1C(=O)N=[N+]=[N-] | CN(C)C1CCC[C-]1C(=O)N=[N+]=[N-] | 214.2 |
| Cc1ccc(C(=O)C[CH]C=O)cc1 | Cc1ccc(C(=O)C[CH-]C=O)cc1 | 227.8 |
| Cc1ccc(C(=O)[CH]CC=O)cc1 | Cc1ccc(C(=O)[CH-]CC=O)cc1 | 228.4 |
| CC(=O)NC=C[C](C=O)c1ccccc1 | CC(=O)NC=C[C-](C=O)c1ccccc1 | 233.4 |
| CC(=O)[N]C=CC(C=O)c1ccccc1 | CC(=O)[N-]C=CC(C=O)c1ccccc1 | 276.9 |
| c1cnnc([N]CCOc2cnns2)c1 | c1cnnc([N-]CCOc2cnns2)c1 | 281.8 |
| [C]#CC1COC(C=O)C1 | [C-]#CC1COC(C=O)C1 | 322.8 |
| CCC1=Nc2ccc(C(=O)O)cc2[N]1 | CCc1nc2ccc(C(=O)O)cc2[n-]1 | 336.8 |
| CCc1nc2ccc(C([O])=O)cc2[nH]1 | CCc1nc2ccc(C(=O)[O-])cc2[nH]1 | 341.0 |